Relaxed molecules, computed positions (Å). Atoms in the order of the SMILES, hydrogens last

**N=C(CCl)OCBr**

Bonds of each atom but hydrogen, with their lengths:
N1: C2 1.257, H8 1.016
C2: N1 1.257, C3 1.505, O5 1.361
C3: C2 1.505, Cl4 1.767, H9 1.086, H10 1.087
Cl4: C3 1.767
O5: C2 1.361, C6 1.396
C6: O5 1.396, Br7 1.946, H11 1.084, H12 1.080
Br7: C6 1.946

Angles: N1–C2–C3 130°, N1–C2–O5 122°, C3–C2–O5 107°, C2–C3–Cl4 112°, C2–O5–C6 116°, O5–C6–Br7 111°

| atom | x (Å) | y (Å) | z (Å) |
| --- | --- | --- | --- |
| N1 | 1.096 | 0.508 | 0.780 |
| C2 | 0.295 | -0.249 | 0.176 |
| C3 | 0.070 | -1.732 | 0.301 |
| Cl4 | 1.213 | -2.494 | 1.412 |
| O5 | -0.572 | 0.216 | -0.765 |
| C6 | -0.599 | 1.600 | -0.949 |
| Br7 | -1.737 | 2.472 | 0.367 |
| H8 | 1.661 | -0.029 | 1.432 |
| H9 | 0.175 | -2.201 | -0.673 |
| H10 | -0.936 | -1.912 | 0.670 |
| H11 | 0.385 | 2.040 | -0.835 |
| H12 | -1.051 | 1.784 | -1.913 |

**C=CO[C@H](/C=C/[Si](C)(C)C)SC**

Bonds of each atom but hydrogen, with their lengths:
C1: C2 1.332, H13 1.080, H14 1.077
C2: C1 1.332, O3 1.360, H15 1.079
O3: C2 1.360, C4 1.407
C4: O3 1.407, C5 1.497, S11 1.823, H16 1.094
C5: C4 1.497, C6 1.339, H17 1.084
C6: C5 1.339, Si7 1.862, H18 1.086
Si7: C6 1.862, C8 1.868, C9 1.867, C10 1.870
C8: Si7 1.868, H19 1.090, H20 1.090, H21 1.090
C9: Si7 1.867, H22 1.091, H23 1.091, H24 1.091
C10: Si7 1.870, H25 1.090, H26 1.091, H27 1.091
S11: C4 1.823, C12 1.801
C12: S11 1.801, H28 1.087, H29 1.087, H30 1.087

Angles: C1–C2–O3 128°, C2–O3–C4 118°, O3–C4–C5 109°, O3–C4–S11 113°, C5–C4–S11 110°, C4–C5–C6 126°, C5–C6–Si7 123°, C6–Si7–C8 109°, C6–Si7–C9 109°, C6–Si7–C10 109°, C8–Si7–C9 110°, C8–Si7–C10 109°, C9–Si7–C10 110°, C4–S11–C12 99°

C4 [C@H]: H16, C5, S11 anticlockwise seen from O3
C5=C6 E: C4 and Si7 on opposite sides

| atom | x (Å) | y (Å) | z (Å) |
| --- | --- | --- | --- |
| C1 | 4.524 | 0.409 | 1.194 |
| C2 | 3.340 | 0.810 | 1.654 |
| O3 | 2.101 | 0.474 | 1.204 |
| C4 | 2.015 | -0.339 | 0.059 |
| C5 | 0.657 | -0.190 | -0.553 |
| C6 | -0.373 | 0.476 | -0.017 |
| Si7 | -2.050 | 0.591 | -0.819 |
| C8 | -2.476 | 2.389 | -1.093 |
| C9 | -2.021 | -0.319 | -2.449 |
| C10 | -3.323 | -0.178 | 0.314 |
| S11 | 2.359 | -2.096 | 0.404 |
| C12 | 1.021 | -2.431 | 1.562 |
| H13 | 5.409 | 0.803 | 1.671 |
| H14 | 4.652 | -0.303 | 0.396 |
| H15 | 3.252 | 1.493 | 2.485 |
| H16 | 2.783 | -0.053 | -0.665 |
| H17 | 0.556 | -0.716 | -1.496 |
| H18 | -0.192 | 0.970 | 0.933 |
| H19 | -3.468 | 2.491 | -1.534 |
| H20 | -1.760 | 2.865 | -1.763 |
| H21 | -2.470 | 2.941 | -0.153 |
| H22 | -2.997 | -0.262 | -2.933 |
| H23 | -1.286 | 0.109 | -3.133 |
| H24 | -1.781 | -1.375 | -2.314 |
| H25 | -4.325 | -0.087 | -0.106 |
| H26 | -3.119 | -1.238 | 0.470 |
| H27 | -3.325 | 0.309 | 1.290 |
| H28 | 1.088 | -1.760 | 2.415 |
| H29 | 1.159 | -3.455 | 1.898 |
| H30 | 0.050 | -2.330 | 1.083 |

**C=C[C@H](Br)C[S@](C)=O**

Bonds of each atom but hydrogen, with their lengths:
C1: C2 1.332, H9 1.082, H10 1.080
C2: C1 1.332, C3 1.487, H11 1.083
C3: C2 1.487, Br4 1.966, C5 1.516, H12 1.088
Br4: C3 1.966
C5: C3 1.516, S6 1.812, H13 1.093, H14 1.091
S6: C5 1.812, C7 1.795, O8 1.483
C7: S6 1.795, H15 1.087, H16 1.090, H17 1.088
O8: S6 1.483

Angles: C1–C2–C3 123°, C2–C3–Br4 109°, C2–C3–C5 113°, Br4–C3–C5 109°, C3–C5–S6 110°, C5–S6–C7 95°, C5–S6–O8 105°, C7–S6–O8 107°

C3 [C@H]: H12, Br4, C5 anticlockwise seen from C2

| atom | x (Å) | y (Å) | z (Å) |
| --- | --- | --- | --- |
| C1 | -1.224 | 0.842 | 2.748 |
| C2 | -1.482 | 0.657 | 1.454 |
| C3 | -0.497 | 0.970 | 0.385 |
| Br4 | -1.237 | 2.385 | -0.762 |
| C5 | -0.163 | -0.238 | -0.468 |
| S6 | 1.200 | 0.148 | -1.598 |
| C7 | 1.488 | -1.553 | -2.094 |
| O8 | 2.331 | 0.541 | -0.723 |
| H9 | -0.279 | 1.255 | 3.076 |
| H10 | -1.951 | 0.589 | 3.505 |
| H11 | -2.434 | 0.253 | 1.131 |
| H12 | 0.417 | 1.392 | 0.797 |
| H13 | 0.189 | -1.041 | 0.184 |
| H14 | -1.024 | -0.574 | -1.048 |
| H15 | 2.330 | -1.543 | -2.782 |
| H16 | 0.602 | -1.941 | -2.596 |
| H17 | 1.734 | -2.141 | -1.212 |

**Sc1ncccn1**

Bonds of each atom but hydrogen, with their lengths:
S1: C2 1.755, H8 1.336
C2: S1 1.755, N3 1.335, N7 1.334
N3: C2 1.335, C4 1.332
C4: N3 1.332, C5 1.387, H9 1.082
C5: C4 1.387, C6 1.386, H10 1.078
C6: C5 1.386, N7 1.333, H11 1.083
N7: C2 1.334, C6 1.333

Angles: S1–C2–N3 114°, S1–C2–N7 118°, N3–C2–N7 127°, C2–N3–C4 116°, N3–C4–C5 123°, C4–C5–C6 116°, C5–C6–N7 123°, C2–N7–C6 116°

| atom | x (Å) | y (Å) | z (Å) |
| --- | --- | --- | --- |
| S1 | 0.678 | -2.350 | -1.567 |
| C2 | 0.264 | -0.909 | -0.655 |
| N3 | 0.002 | 0.162 | -1.408 |
| C4 | -0.317 | 1.271 | -0.742 |
| C5 | -0.375 | 1.319 | 0.643 |
| C6 | -0.082 | 0.141 | 1.312 |
| N7 | 0.241 | -0.986 | 0.677 |
| H8 | 0.856 | -3.103 | -0.478 |
| H9 | -0.531 | 2.144 | -1.345 |
| H10 | -0.635 | 2.223 | 1.170 |
| H11 | -0.103 | 0.088 | 2.393 |

**C=CCC(=N)OCCc1ccccc1**

Bonds of each atom but hydrogen, with their lengths:
C1: C2 1.332, H15 1.083, H16 1.080
C2: C1 1.332, C3 1.494, H17 1.085
C3: C2 1.494, C4 1.509, H18 1.092, H19 1.091
C4: C3 1.509, N5 1.268, O6 1.347
N5: C4 1.268, H20 1.015
O6: C4 1.347, C7 1.433
C7: O6 1.433, C8 1.521, H21 1.089, H22 1.088
C8: C7 1.521, C9 1.502, H23 1.090, H24 1.089
C9: C8 1.502, C10 1.395, C14 1.394
C10: C9 1.395, C11 1.390, H25 1.083
C11: C10 1.390, C12 1.392, H26 1.081
C12: C11 1.392, C13 1.390, H27 1.080
C13: C12 1.390, C14 1.391, H28 1.081
C14: C9 1.394, C13 1.391, H29 1.082

Angles: C1–C2–C3 124°, C2–C3–C4 113°, C3–C4–N5 128°, C3–C4–O6 110°, N5–C4–O6 122°, C4–O6–C7 116°, O6–C7–C8 112°, C7–C8–C9 110°, C8–C9–C10 120°, C8–C9–C14 121°, C10–C9–C14 119°, C9–C10–C11 121°, C10–C11–C12 120°, C11–C12–C13 120°, C12–C13–C14 120°, C9–C14–C13 121°

| atom | x (Å) | y (Å) | z (Å) |
| --- | --- | --- | --- |
| C1 | -4.665 | 1.942 | 1.994 |
| C2 | -4.322 | 1.326 | 0.864 |
| C3 | -3.495 | 0.083 | 0.806 |
| C4 | -2.129 | 0.308 | 0.206 |
| N5 | -1.515 | 1.407 | 0.052 |
| O6 | -1.584 | -0.870 | -0.154 |
| C7 | -0.260 | -0.817 | -0.699 |
| C8 | 0.793 | -0.749 | 0.397 |
| C9 | 2.165 | -0.686 | -0.211 |
| C10 | 2.665 | 0.527 | -0.686 |
| C11 | 3.914 | 0.592 | -1.292 |
| C12 | 4.682 | -0.560 | -1.433 |
| C13 | 4.193 | -1.774 | -0.965 |
| C14 | 2.942 | -1.834 | -0.359 |
| H15 | -4.357 | 1.555 | 2.957 |
| H16 | -5.266 | 2.839 | 1.986 |
| H17 | -4.644 | 1.739 | -0.086 |
| H18 | -3.356 | -0.329 | 1.808 |
| H19 | -3.992 | -0.688 | 0.216 |
| H20 | -2.100 | 2.169 | 0.381 |
| H21 | -0.156 | -1.736 | -1.273 |
| H22 | -0.176 | 0.041 | -1.362 |
| H23 | 0.698 | -1.626 | 1.038 |
| H24 | 0.607 | 0.139 | 1.000 |
| H25 | 2.066 | 1.423 | -0.575 |
| H26 | 4.290 | 1.540 | -1.651 |
| H27 | 5.654 | -0.510 | -1.902 |
| H28 | 4.786 | -2.672 | -1.068 |
| H29 | 2.566 | -2.780 | 0.009 |

**O=C(COc1ccccc1)OC(=O)CC1CC1**

Bonds of each atom but hydrogen, with their lengths:
O1: C2 1.190
C2: O1 1.190, C3 1.513, O11 1.377
C3: C2 1.513, O4 1.409, H18 1.091, H19 1.091
O4: C3 1.409, C5 1.367
C5: O4 1.367, C6 1.389, C10 1.394
C6: C5 1.389, C7 1.396, H20 1.078
C7: C6 1.396, C8 1.385, H21 1.081
C8: C7 1.385, C9 1.394, H22 1.080
C9: C8 1.394, C10 1.386, H23 1.081
C10: C5 1.394, C9 1.386, H24 1.080
O11: C2 1.377, C12 1.380
C12: O11 1.380, O13 1.195, C14 1.500
O13: C12 1.195
C14: C12 1.500, C15 1.500, H25 1.093, H26 1.092
C15: C14 1.500, C16 1.498, C17 1.502, H27 1.081
C16: C15 1.498, C17 1.506, H28 1.080, H29 1.078
C17: C15 1.502, C16 1.506, H30 1.080, H31 1.078

Angles: O1–C2–C3 123°, O1–C2–O11 121°, C3–C2–O11 116°, C2–C3–O4 109°, C3–O4–C5 117°, O4–C5–C6 124°, O4–C5–C10 115°, C6–C5–C10 120°, C5–C6–C7 119°, C6–C7–C8 121°, C7–C8–C9 119°, C8–C9–C10 120°, C5–C10–C9 120°, C2–O11–C12 118°, O11–C12–O13 122°, O11–C12–C14 110°, O13–C12–C14 127°, C12–C14–C15 113°, C14–C15–C16 119°, C14–C15–C17 119°, C16–C15–C17 60°, C15–C16–C17 60°, C15–C17–C16 60°

| atom | x (Å) | y (Å) | z (Å) |
| --- | --- | --- | --- |
| O1 | 2.222 | -1.614 | -3.545 |
| C2 | 1.606 | -1.126 | -2.651 |
| C3 | 1.678 | -1.619 | -1.222 |
| O4 | 0.423 | -1.417 | -0.614 |
| C5 | 0.342 | -1.626 | 0.735 |
| C6 | 1.395 | -2.079 | 1.520 |
| C7 | 1.195 | -2.247 | 2.891 |
| C8 | -0.033 | -1.974 | 3.471 |
| C9 | -1.084 | -1.533 | 2.669 |
| C10 | -0.902 | -1.360 | 1.306 |
| O11 | 0.710 | -0.109 | -2.893 |
| C12 | 0.641 | 0.923 | -1.980 |
| O13 | 1.567 | 1.224 | -1.287 |
| C14 | -0.699 | 1.593 | -2.049 |
| C15 | -0.810 | 2.766 | -1.121 |
| C16 | -1.139 | 2.519 | 0.319 |
| C17 | -2.165 | 3.139 | -0.592 |
| H18 | 2.463 | -1.058 | -0.712 |
| H19 | 1.943 | -2.677 | -1.257 |
| H20 | 2.359 | -2.303 | 1.092 |
| H21 | 2.017 | -2.596 | 3.500 |
| H22 | -0.177 | -2.107 | 4.533 |
| H23 | -2.049 | -1.321 | 3.107 |
| H24 | -1.708 | -1.028 | 0.668 |
| H25 | -1.442 | 0.830 | -1.803 |
| H26 | -0.880 | 1.869 | -3.090 |
| H27 | -0.126 | 3.578 | -1.324 |
| H28 | -1.285 | 1.494 | 0.625 |
| H29 | -0.671 | 3.147 | 1.060 |
| H30 | -3.003 | 2.529 | -0.895 |
| H31 | -2.389 | 4.186 | -0.465 |